Conformers (computed, gas phase, atoms numbered as in the SMILES, hydrogens last, machine-learned potential, ±0.1 kcal/mol)

CSc1nc(CSc2nonc2NOC(C)=O)ns1:

conformer,shape,relative energy (kcal/mol)
1,C1-S2-C3-N4 1°; N4-C5-C6-S7 68°; C5-C6-S7-C8 -72°; C6-S7-C8-N9 -52°; N11-C12-N13-O14 133°,0.00
2,C1-S2-C3-N4 0°; N4-C5-C6-S7 178°; C5-C6-S7-C8 65°; C6-S7-C8-N9 72°; N11-C12-N13-O14 -3°; hydrogen bond N13-H···N18 2.28 Å,0.64
3,C1-S2-C3-N4 -6°; N4-C5-C6-S7 76°; C5-C6-S7-C8 -64°; C6-S7-C8-N9 121°; N11-C12-N13-O14 10°,0.98
4,C1-S2-C3-N4 -3°; N4-C5-C6-S7 73°; C5-C6-S7-C8 54°; C6-S7-C8-N9 -92°; N11-C12-N13-O14 41°,2.34
5,C1-S2-C3-N4 5°; N4-C5-C6-S7 -55°; C5-C6-S7-C8 77°; C6-S7-C8-N9 44°; N11-C12-N13-O14 132°; hydrogen bond N13-H···O17 1.98 Å,2.43

CC[C@@H]1CCC[C@@H](NC)CC1:

conformer,shape,relative energy (kcal/mol)
1,C1-C2-C3-C4 -174°; C6-C7-N8-C9 -155°,0.00
2,C1-C2-C3-C4 -177°; C6-C7-N8-C9 -68°,0.09
3,C1-C2-C3-C4 -70°; C6-C7-N8-C9 -68°,0.14
4,C1-C2-C3-C4 60°; C6-C7-N8-C9 -154°,0.57
5,C1-C2-C3-C4 -70°; C6-C7-N8-C9 -61°,0.91